Geometry, computed (gas phase, Å, at the energy minimum)

**C[Si](C)(C)COC(=O)/C=C\Br, C7H13BrO2Si**

Rotational constants (GHz): 1.640, 0.255, 0.245

24
C7H13BrO2Si
C 1.5781 -1.1358 2.5147
Si 0.8518 -0.8482 0.8195
C 0.8028 -2.4362 -0.1588
C 1.8047 0.4538 -0.1108
C -0.9333 -0.2662 1.0686
O -1.5672 0.0079 -0.2078
C -1.5057 1.2827 -0.6291
O -0.9982 2.1825 -0.0082
C -2.1511 1.3849 -1.9547
C -2.1902 2.4642 -2.7367
Br -1.4441 4.1371 -2.3749
H 1.5843 -0.2186 3.1047
H 1.0132 -1.8881 3.0668
H 2.6081 -1.4873 2.4372
H 0.2782 -2.2880 -1.1036
H 0.2868 -3.2249 0.3903
H 1.8089 -2.7906 -0.3871
H 2.8417 0.1428 -0.2479
H 1.3768 0.6258 -1.0995
H 1.7956 1.4056 0.4198
H -1.5434 -1.0473 1.5216
H -0.9891 0.6254 1.6930
H -2.6246 0.4851 -2.3221
H -2.6841 2.4335 -3.6953

**C[Si](C)(C)COC(=O)/C=C\C(N)=O, C8H15NO3Si**

Rotational constants (GHz): 1.576, 0.292, 0.281

28
C8H15NO3Si
C 3.5009 0.6274 -1.1520
Si 2.1142 -0.1233 -0.1556
C 1.3264 1.1378 0.9658
C 2.7126 -1.5853 0.8344
C 0.8273 -0.7512 -1.3995
O -0.3443 -1.2725 -0.7170
C -1.3532 -0.4196 -0.5331
O -1.3369 0.7254 -0.9354
C -2.4352 -1.1067 0.2080
C -3.5841 -0.6255 0.7077
C -4.2290 0.7275 0.7580
N -3.6806 1.7448 0.0708
O -5.2465 0.8371 1.4268
H 4.3039 0.9694 -0.4977
H 3.1527 1.4859 -1.7274
H 3.9281 -0.0947 -1.8490
H 0.4993 0.7054 1.5308
H 0.9356 1.9829 0.3999
H 2.0555 1.5133 1.6859
H 3.4312 -1.2751 1.5943
H 1.8804 -2.0742 1.3426
H 3.1988 -2.3255 0.1977
H 0.5174 0.0239 -2.0993
H 1.2134 -1.5981 -1.9659
H -2.2320 -2.1567 0.3665
H -4.2116 -1.3371 1.2283
H -4.1317 2.6378 0.1459
H -2.8124 1.6272 -0.4316

**C[Si](C)(C)COC(=O)/C=C/S, C7H14O2SSi**

Rotational constants (GHz): 1.965, 0.300, 0.296

25
C7H14O2SSi
C 2.0752 1.4227 -0.8580
Si 1.2837 -0.2557 -1.0535
C 2.4455 -1.4390 -1.9111
C -0.3254 -0.1026 -1.9782
C 0.9627 -0.9482 0.6792
O 0.0682 -0.0834 1.4247
C -1.2367 -0.3893 1.3571
O -1.6837 -1.3334 0.7491
C -2.0294 0.5911 2.1206
C -3.3623 0.4842 2.1344
S -4.4973 1.5136 2.9487
H 1.4318 2.0844 -0.2765
H 2.2484 1.8918 -1.8275
H 3.0347 1.3519 -0.3441
H 3.3828 -1.5419 -1.3626
H 2.0013 -2.4304 -2.0072
H 2.6867 -1.0841 -2.9140
H -0.8242 -1.0674 -2.0651
H -1.0102 0.5751 -1.4669
H -0.1538 0.2911 -2.9815
H 1.8812 -0.9695 1.2656
H 0.5460 -1.9547 0.6490
H -1.4975 1.3742 2.6415
H -3.8286 -0.3248 1.5853
H -3.5992 2.3442 3.4911

**C[Si](C)(C)COC(=O)/C=C\S, C7H14O2SSi**

Rotational constants (GHz): 1.804, 0.356, 0.341

25
C7H14O2SSi
C -0.5234 -1.2660 3.0050
Si 0.1618 -0.9058 1.3063
C 1.9241 -1.5000 1.1621
C -0.8884 -1.6888 -0.0179
C 0.1671 0.9762 1.0952
O 0.7075 1.3494 -0.1987
C -0.1828 1.5173 -1.1857
O -1.3836 1.4013 -1.0284
C 0.4988 1.8445 -2.4398
C -0.1143 2.0375 -3.6223
S -1.7960 1.9792 -4.0261
H 0.0798 -0.7996 3.7851
H -0.5345 -2.3406 3.1938
H -1.5462 -0.9014 3.1068
H 2.5514 -1.0849 1.9520
H 2.3514 -1.2021 0.2038
H 1.9781 -2.5874 1.2288
H -1.9133 -1.3212 0.0201
H -0.9050 -2.7731 0.1044
H -0.4979 -1.4725 -1.0132
H 0.8322 1.4467 1.8192
H -0.8276 1.4066 1.2061
H 1.5743 1.9230 -2.3924
H 0.5015 2.2643 -4.4829
H -2.2152 1.6975 -2.7812

**Cc1ccc(/C=C/C(=O)OCC2CCC2)cc1, C15H18O2**

Rotational constants (GHz): 1.254, 0.144, 0.132

35
C15H18O2
C -2.0101 1.6660 6.1065
C -1.3107 1.0838 4.9121
C -1.7590 1.3575 3.6166
C -1.1012 0.8528 2.5071
C 0.0349 0.0482 2.6557
C 0.7738 -0.5097 1.5262
C 0.4989 -0.3522 0.2245
C 1.3663 -0.9890 -0.7842
O 2.3461 -1.6558 -0.5528
O 0.9221 -0.7288 -2.0274
C 1.7101 -1.3032 -3.0829
C 1.0928 -0.9122 -4.3975
C -0.4028 -1.1982 -4.6595
C -0.4653 0.1318 -5.4432
C 0.8131 0.5773 -4.6992
C 0.4786 -0.2299 3.9502
C -0.1838 0.2798 5.0603
H -3.0812 1.7510 5.9320
H -1.8537 1.0511 6.9906
H -1.6309 2.6651 6.3255
H -2.6372 1.9753 3.4804
H -1.4743 1.0857 1.5196
H 1.6411 -1.1144 1.7693
H -0.3371 0.2257 -0.1417
H 2.7327 -0.9351 -2.9941
H 1.7312 -2.3858 -2.9537
H 1.7001 -1.3456 -5.1947
H -0.6619 -2.1174 -5.1802
H -0.9701 -1.1326 -3.7325
H -0.2705 -0.0248 -6.5030
H -1.3568 0.7439 -5.3318
H 1.5653 1.1348 -5.2529
H 0.5669 1.1103 -3.7824
H 1.3524 -0.8540 4.0841
H 0.1799 0.0488 6.0528